Tautomers (computed, gas phase, 298.15 K, ±2 kJ/mol):

| tautomer A | tautomer B | ΔH (A to B) (kJ/mol) | ΔG (A to B) (kJ/mol) |
| --- | --- | --- | --- |
| CCCC(=O)c1cccc(Br)c1 | CCC=C(O)c1cccc(Br)c1 | 46 | 46 |